# Geometry and vibrations (computed, isolated molecules, Å, at the energy minimum)

## CSC[Si](C)(C)[C@]1(Oc2nnno2)C[C@H](O)OCC[C@@H]1CN, C12H24N4O4SSi

46
CSC[Si](C)(C)[C@]1(Oc2nnno2)C[C@H](O)OCC[C@@H]1CN
O -2.9438 -2.0852 -1.5078
C -0.7097 0.3534 -0.0513
C 2.0238 -0.8615 -1.0289
H 1.2516 -1.0113 3.3139
O -1.8879 -0.3287 -0.6570
O -2.7509 3.1614 1.2883
Si 0.7139 0.4370 -1.3826
H 3.7913 -2.9913 -1.9613
C -0.0582 0.1675 -3.0571
H 2.3282 2.1315 -2.0748
S 3.4392 -0.6151 -2.1233
H -2.8810 0.2677 3.4815
O -3.1400 0.8938 1.5868
N -2.5914 -3.4493 -1.7679
N -0.8680 -2.4489 -0.8762
C -1.2565 1.7609 0.1886
C 4.3742 -2.1025 -1.7295
H 2.4703 0.0377 3.1147
H 5.2736 -2.0928 -2.3409
H 1.8970 2.4258 -0.3979
H 2.3533 -0.8336 0.0125
C -2.6942 1.8787 0.7039
H -1.6566 1.4066 2.9382
N 1.7576 -0.4796 2.6171
H -0.3888 -0.8610 -3.2006
H -2.0613 -1.4140 1.8373
H 0.4321 1.2070 2.5745
H -0.9498 -1.0748 3.1409
H -0.5954 2.2816 0.8816
H -3.3939 1.8081 -0.1285
H -3.6654 3.3218 1.5344
H 1.5862 -1.8433 -1.2160
H 0.7947 2.9073 -1.6887
C -1.3949 -0.6475 2.2372
C 1.4955 2.1362 -1.3686
C -2.2510 0.5409 2.6365
H 4.6534 -2.1074 -0.6781
H -1.2350 2.3402 -0.7360
H 0.6818 0.3844 -3.8285
N -1.4102 -3.5966 -1.3933
C 0.8592 0.4388 1.9199
H 0.1706 -1.3074 0.9557
C -1.8406 -1.5815 -0.9777
H -0.9125 0.8283 -3.2121
H 1.4583 0.9683 1.1786
C -0.2683 -0.3515 1.2422

Frequencies (harmonic, cm-1): 24, 35, 41, 56, 63, 68, 75, 82, 105, 110, 131, 142, 157, 166, 175, 181, 192, 206, 210, 214, 223, 233, 264, 270, 279, 288, 308, 318, 338, 362, 370, 397, 420, 496, 504, 579, 591, 633, 643, 675, 685, 692, 704, 718, 740, 750, 768, 776, 781, 790, 825, 833, 838, 848, 861, 869, 893, 941, 956, 977, 981, 984, 1004, 1010, 1030, 1047, 1052, 1070, 1084, 1101, 1104, 1139, 1142, 1156, 1175, 1187, 1228, 1250, 1275, 1292, 1296, 1302, 1306, 1312, 1348, 1354, 1369, 1385, 1400, 1401, 1424, 1428, 1436, 1440, 1452, 1453, 1456, 1461, 1466, 1473, 1474, 1478, 1486, 1490, 1517, 1529, 1626, 1661, 2995, 3026, 3032, 3032, 3034, 3042, 3042, 3056, 3075, 3078, 3081, 3085, 3098, 3101, 3109, 3111, 3114, 3122, 3124, 3131, 3143, 3502, 3586, 3827
Zero-point energy: 10.226 eV
Entropy at 298.15 K (vibrations below 60 cm^-1 counted as 60): 712.3 J/(mol K)
Rotational constants (GHz): 0.301, 0.197, 0.162

## CSC[Si](C)(C)[C@]1(Oc2nnno2)C[C@@H](O)OCC[C@H]1CN, C12H24N4O4SSi

46
CSC[Si](C)(C)[C@]1(Oc2nnno2)C[C@@H](O)OCC[C@H]1CN
N -2.2518 2.3311 -1.7937
S -2.4107 -3.1530 0.0206
C -1.2278 1.2967 -1.6778
C 1.1054 3.5848 0.3940
H 0.8186 1.2894 2.6766
C 0.5593 2.8694 -0.8588
C 1.8447 -1.1049 -1.4619
H -2.7305 0.2497 0.6005
H -1.4316 -5.1074 -0.9911
N 2.2550 -1.6222 -2.5939
H 0.5043 -0.9790 3.0515
O 0.7089 2.9452 1.6077
H -3.2029 -5.1673 -0.9264
C 0.3453 -1.6918 2.2417
H 1.3775 2.5669 -1.5149
H -2.8944 2.2808 -1.0133
H -0.0712 3.5546 -1.4229
C -0.2909 1.6447 -0.5207
C 0.5603 0.4404 -0.0762
N 3.0196 -2.8679 -0.9665
H 1.3068 -2.1236 1.9695
H 2.4672 1.4127 0.1149
H -0.6644 1.2682 -2.6096
H -1.8846 0.6887 2.0914
H -2.4015 -4.1763 -2.1603
H -0.0822 -2.9879 -0.4819
C -0.9122 -2.2766 -0.4723
N 2.9756 -2.7077 -2.2002
H -1.0307 -1.8790 -1.4823
H -2.6847 -0.8767 1.9514
C -2.3443 -4.5328 -1.1340
H 2.1928 3.6696 0.3670
O 2.6917 2.1238 2.4867
H -1.6454 0.2936 -1.5317
O 1.0983 -0.0462 -1.3795
H 2.5285 2.7041 3.2348
H -0.2865 -2.4936 2.6299
O 2.2473 -1.7666 -0.3933
H -2.7990 2.1993 -2.6331
C 1.7636 0.8834 0.7614
H -0.9199 1.9076 0.3306
C -2.1030 -0.1319 1.4056
C 1.4399 1.7966 1.9335
Si -0.5297 -0.9239 0.7866
H 0.6940 4.5877 0.4697
H 2.2949 0.0274 1.1707

Frequencies (harmonic, cm-1): 24, 30, 46, 51, 64, 76, 84, 90, 106, 115, 125, 149, 165, 179, 185, 190, 204, 210, 213, 219, 227, 236, 244, 264, 267, 291, 306, 320, 334, 360, 370, 391, 439, 483, 546, 551, 611, 625, 644, 657, 667, 689, 696, 703, 725, 739, 768, 772, 782, 787, 802, 826, 830, 842, 868, 883, 897, 922, 944, 977, 983, 986, 1004, 1018, 1038, 1059, 1068, 1075, 1089, 1101, 1111, 1135, 1154, 1159, 1170, 1179, 1202, 1247, 1270, 1291, 1297, 1300, 1312, 1324, 1329, 1349, 1356, 1366, 1386, 1394, 1403, 1415, 1430, 1439, 1448, 1457, 1458, 1463, 1468, 1474, 1476, 1489, 1501, 1508, 1521, 1531, 1610, 1661, 2995, 3025, 3028, 3032, 3037, 3042, 3047, 3056, 3058, 3076, 3082, 3096, 3104, 3108, 3110, 3121, 3126, 3130, 3131, 3135, 3144, 3503, 3592, 3827
Zero-point energy: 10.224 eV
Entropy at 298.15 K (vibrations below 60 cm^-1 counted as 60): 707.3 J/(mol K)
Rotational constants (GHz): 0.298, 0.196, 0.167

## CSC[Si](C)(C)[C@H]1[C@H](C)[C@H](/C=N/O)[C@@H]2CSCC[C@@H]21, C14H27NOS2Si

46
CSC[Si](C)(C)[C@H]1[C@H](C)[C@H](/C=N/O)[C@@H]2CSCC[C@@H]21
H -1.3986 0.1324 2.5287
S 2.3471 -1.4220 -2.2341
C 0.1687 -0.0559 1.0582
H 0.5372 2.4795 2.5559
H -1.2690 -2.9101 0.8424
H 1.6655 1.4804 0.8577
H -2.6223 -2.5319 -0.2228
H -2.6922 0.5700 -2.1394
C -1.5782 -2.8482 -0.2019
H -0.6114 1.9995 3.7869
O -0.7672 5.0698 0.2671
C -1.8598 0.6606 -0.1373
C -0.4779 0.0078 -0.3519
Si -0.4990 -1.6788 -1.1843
H 3.2543 0.6402 2.4757
H 1.2343 -3.4151 -1.5005
H -1.2936 5.8402 0.4900
H -1.5317 -3.8539 -0.6225
H -0.5567 -0.8538 -3.5276
C 3.9099 -2.2557 -1.9100
C -2.4614 1.3085 -1.3737
N -1.5361 4.0161 0.7922
C -0.9703 2.8970 0.5690
H 0.1226 0.6833 -0.9753
C -0.7374 0.8078 1.9814
C 0.0448 1.6179 3.0055
H -1.7713 2.0328 -1.8085
H -2.1507 -1.4286 -3.0263
H 0.1588 -1.0808 1.4445
H 4.1773 -2.1739 -0.8579
C -1.6252 1.6379 1.0332
C 1.2564 -2.3749 -1.1642
H 1.6449 -2.3621 -0.1413
H -0.8846 -2.5813 -3.4416
C 2.2978 0.1245 2.4135
S 1.2743 0.5970 3.8516
H -2.5637 1.9214 1.5120
H -2.5568 -0.0973 0.2379
H -3.3820 1.8369 -1.1247
H 4.6722 -1.7654 -2.5114
H -0.0236 2.8709 0.0310
C 1.6200 0.4111 1.0780
H 2.4816 -0.9456 2.5144
H 3.8493 -3.3041 -2.1946
C -1.0801 -1.6224 -2.9578
H 2.1838 -0.0817 0.2829

Frequencies (harmonic, cm-1): 21, 31, 38, 58, 63, 71, 94, 98, 123, 126, 151, 159, 176, 179, 185, 189, 194, 205, 217, 224, 241, 245, 278, 300, 317, 326, 354, 391, 394, 411, 441, 513, 544, 560, 575, 631, 674, 678, 691, 711, 715, 736, 751, 766, 793, 795, 799, 820, 844, 845, 862, 899, 914, 940, 956, 975, 980, 983, 986, 1015, 1021, 1036, 1050, 1084, 1086, 1097, 1129, 1135, 1154, 1159, 1170, 1182, 1213, 1241, 1253, 1258, 1269, 1276, 1290, 1295, 1300, 1319, 1329, 1337, 1348, 1354, 1366, 1369, 1382, 1397, 1420, 1439, 1452, 1457, 1463, 1469, 1470, 1473, 1476, 1489, 1492, 1501, 1506, 1510, 1698, 2989, 3003, 3008, 3010, 3026, 3028, 3035, 3036, 3037, 3044, 3047, 3061, 3062, 3072, 3075, 3102, 3104, 3107, 3107, 3108, 3110, 3112, 3118, 3123, 3126, 3142, 3845
Zero-point energy: 10.669 eV
Entropy at 298.15 K (vibrations below 60 cm^-1 counted as 60): 680.2 J/(mol K)
Rotational constants (GHz): 0.329, 0.204, 0.166

## CSC[Si](C)(C)[C@H]1[C@H](C)[C@@H](/C=N/O)[C@@H]2CSCC[C@H]21, C14H27NOS2Si

46
CSC[Si](C)(C)[C@H]1[C@H](C)[C@@H](/C=N/O)[C@@H]2CSCC[C@H]21
C -1.6422 -1.6911 2.9236
H 1.1898 -2.1580 -0.1072
C -0.1458 3.1466 -0.3841
S 1.2472 -1.1265 -2.2671
N -3.1678 1.5489 -2.2687
H -2.3173 1.7543 0.0367
H -3.4918 -1.1139 -0.2237
H -1.3353 0.8303 2.0756
H 3.3472 2.1993 0.1434
H 2.5092 -1.2769 2.4954
H 0.6633 -3.4614 -2.3511
H -3.4908 -0.1182 1.2333
S -2.7011 -2.3565 1.6175
C 1.2997 -2.7983 -2.9343
H 2.6687 1.6597 -1.3958
Si 2.0625 0.1061 0.4597
H 0.2299 -0.6890 3.2299
H 2.3211 -3.1740 -2.9389
H -1.0162 -0.9730 -0.3359
C 0.4339 0.9661 0.8641
C 2.9769 -0.4246 2.0040
C 3.1344 1.3217 -0.4701
H 4.0873 0.8587 -0.7321
C -2.1142 0.9391 -1.8931
H -4.2407 1.7823 -3.7751
C -0.1936 1.6277 -0.4065
C -1.6364 1.0793 -0.4918
H 0.8840 3.5051 -0.3808
C -0.3768 -1.0313 2.3870
H -1.5554 0.3108 -2.5860
H 4.0016 -0.7040 1.7526
C 1.8553 -1.4458 -0.6021
H -1.4015 -2.5401 3.5624
O -3.4402 1.2764 -3.6215
H 0.3304 1.2885 -1.3054
H 0.7197 1.7594 1.5665
C -2.9072 -0.8384 0.6540
H -0.6404 3.5285 0.5109
C -1.5670 -0.2453 0.2717
H 3.0260 0.3925 2.7261
H -2.2184 -0.9792 3.5186
H 2.8431 -1.9127 -0.6747
H -0.6495 3.5675 -1.2550
C -0.7182 0.1412 1.4805
H 0.2067 -1.7779 1.8437
H 0.9298 -2.7538 -3.9561

Frequencies (harmonic, cm-1): 33, 34, 45, 59, 70, 73, 97, 103, 114, 146, 150, 160, 169, 174, 186, 197, 201, 211, 216, 239, 247, 269, 289, 303, 306, 326, 353, 366, 396, 401, 443, 484, 501, 551, 612, 644, 649, 673, 686, 694, 702, 728, 740, 761, 767, 800, 804, 812, 845, 860, 867, 892, 927, 945, 962, 976, 977, 982, 1005, 1037, 1045, 1063, 1077, 1094, 1097, 1108, 1136, 1147, 1151, 1167, 1172, 1192, 1208, 1232, 1237, 1263, 1273, 1285, 1289, 1294, 1296, 1319, 1331, 1343, 1354, 1355, 1371, 1380, 1392, 1409, 1412, 1438, 1448, 1459, 1461, 1468, 1468, 1472, 1473, 1474, 1486, 1489, 1501, 1504, 1699, 2957, 2994, 3006, 3014, 3017, 3023, 3024, 3026, 3028, 3029, 3035, 3037, 3038, 3061, 3078, 3099, 3100, 3103, 3104, 3105, 3106, 3107, 3117, 3123, 3124, 3142, 3846
Zero-point energy: 10.665 eV
Entropy at 298.15 K (vibrations below 60 cm^-1 counted as 60): 676.5 J/(mol K)
Rotational constants (GHz): 0.277, 0.246, 0.196

## CSC[Si](C)(C)[C@H]1[C@H](C)[C@@H](/C=N\O)[C@H]2CSCC[C@@H]21, C14H27NOS2Si

46
CSC[Si](C)(C)[C@H]1[C@H](C)[C@@H](/C=N\O)[C@H]2CSCC[C@@H]21
H -4.1782 -2.5162 -3.3600
Si -1.2638 -1.4217 0.2244
H 2.3365 1.1748 -0.6579
C 0.1335 -0.2944 -0.3221
N 0.1232 3.6728 1.9790
H 1.9269 -2.1470 0.9177
H 2.8020 -1.2328 -0.3087
S 4.2935 0.7100 1.3939
H -1.3941 -0.5979 2.5668
C -3.2837 -2.0357 -3.7515
H -0.7481 2.3722 -2.4258
C -0.3653 1.1435 -0.6777
H -0.0739 -3.2060 1.4754
C 1.2800 -0.0968 0.6857
H -0.9082 0.6293 -2.7100
C -0.6832 -3.1617 0.5717
H 3.2330 2.7802 1.0172
H -2.8450 -0.4428 -1.4037
H -2.5797 0.2327 1.5552
H -0.0952 -3.5585 -0.2565
H 0.7901 3.0037 -0.5098
H 3.0155 -0.8283 2.7175
C -2.1033 -0.7298 1.7474
H 0.5671 -0.7287 -1.2317
H -3.4725 -0.9751 -3.9076
C 0.5688 2.1179 0.0848
H 0.6884 1.3499 -2.5516
C -0.0557 2.5639 1.3717
H 1.0553 5.2762 1.8464
H -2.8777 -1.4160 2.0945
H 0.8766 -0.0217 1.7066
H -1.3921 1.2998 -0.3306
H -1.5398 -3.8228 0.7153
C -0.3372 1.3926 -2.1799
H 2.4078 1.9010 2.3015
C 2.3574 -1.1695 0.6881
S -1.8967 -2.2723 -2.6280
O 1.0507 4.4858 1.3022
C 2.8520 1.8028 1.3089
C 3.4418 -0.8534 1.7122
H -3.0178 -2.4951 -4.7008
H -0.7603 1.9150 1.8810
H -3.4403 -1.9989 -0.8108
C 1.8379 1.2773 0.3124
C -2.5496 -1.4668 -1.1559
H 4.2235 -1.6118 1.7028

Frequencies (harmonic, cm-1): 24, 34, 41, 54, 59, 75, 95, 105, 115, 146, 160, 170, 176, 180, 192, 195, 203, 211, 217, 234, 254, 266, 270, 293, 321, 354, 361, 388, 424, 433, 452, 507, 554, 571, 626, 673, 676, 688, 690, 707, 717, 736, 742, 774, 786, 797, 808, 814, 846, 861, 867, 900, 905, 917, 929, 960, 976, 981, 985, 1018, 1044, 1054, 1059, 1083, 1087, 1100, 1105, 1138, 1147, 1155, 1164, 1179, 1227, 1230, 1250, 1260, 1273, 1288, 1290, 1293, 1317, 1323, 1338, 1342, 1345, 1354, 1360, 1370, 1389, 1401, 1408, 1414, 1439, 1458, 1462, 1469, 1470, 1472, 1474, 1475, 1487, 1489, 1502, 1506, 1702, 2961, 2998, 3007, 3010, 3014, 3023, 3024, 3026, 3028, 3033, 3037, 3045, 3063, 3076, 3085, 3099, 3103, 3104, 3107, 3107, 3109, 3113, 3115, 3124, 3141, 3158, 3841
Zero-point energy: 10.679 eV
Entropy at 298.15 K (vibrations below 60 cm^-1 counted as 60): 673.5 J/(mol K)
Rotational constants (GHz): 0.413, 0.175, 0.151

## CSC[Si](C)(C)[C@H]1[C@H](CCl)CO[C@H]1C#N, C10H18ClNOSSi

33
CSC[Si](C)(C)[C@H]1[C@H](CCl)CO[C@H]1C#N
C -0.1922 -1.8542 -0.4140
H -2.9558 -1.0702 -1.9667
H 0.9631 -4.4605 0.3162
S 0.5446 -2.2555 1.1811
H -3.0347 -1.2596 1.0841
H 2.1001 -3.9892 1.5929
Si -1.2645 -0.3087 -0.3383
H 1.6179 3.3968 0.7974
C 0.3553 1.8346 -1.5285
H -1.6395 -0.2443 -2.7958
C -2.2721 -0.2223 -1.9072
H -0.3980 2.2743 -2.1798
H 2.3042 -3.3464 -0.0490
N 1.6345 -0.0445 -2.8726
C 1.0256 1.2974 0.6561
H -1.8377 -0.4464 2.0829
C 1.0765 0.7930 -2.3019
H -3.0247 0.5035 1.1917
C 1.5776 -3.6497 0.7015
Cl -0.3033 2.6073 2.6893
H 1.7185 1.4285 2.6928
H 0.5953 -1.7168 -1.1576
C 1.7822 2.5343 0.1527
C -0.2274 1.2736 -0.2307
H -2.8729 0.6883 -1.9383
H -0.9067 2.0532 0.1326
H 0.3327 0.3592 2.4729
C 0.7855 1.2918 2.1520
C -2.3893 -0.3819 1.1451
H 1.6219 0.4025 0.4558
H 2.8522 2.3455 0.0641
O 1.2510 2.8547 -1.1405
H -0.8200 -2.6883 -0.7403

Frequencies (harmonic, cm-1): 24, 37, 41, 61, 65, 90, 105, 120, 128, 137, 155, 173, 176, 185, 193, 203, 216, 231, 250, 284, 337, 368, 399, 513, 558, 624, 640, 665, 684, 696, 723, 738, 747, 762, 788, 803, 806, 846, 862, 887, 894, 933, 956, 977, 984, 1042, 1059, 1080, 1097, 1107, 1128, 1174, 1202, 1226, 1249, 1260, 1292, 1297, 1301, 1315, 1351, 1355, 1362, 1375, 1406, 1444, 1454, 1459, 1467, 1473, 1474, 1490, 1497, 1529, 2278, 3020, 3022, 3026, 3031, 3040, 3042, 3054, 3086, 3093, 3099, 3107, 3109, 3112, 3113, 3120, 3132, 3144, 3156
Zero-point energy: 7.241 eV
Entropy at 298.15 K (vibrations below 60 cm^-1 counted as 60): 605.6 J/(mol K)
Rotational constants (GHz): 0.458, 0.358, 0.299